## Proton affinities, computed (gas phase, 298.15 K, from a machine-learned potential, ±2 kJ/mol)

### NC1(S)CCCC1

ion formed: atom, proton affinity (kJ/mol)
[NH3+]C1(S)CCCC1: N, 911

### O=C1CCC(S)CC1F

[OH+]=C1CCC(S)CC1F: O, 825
O=C1CCC([SH2+])CC1F: S, 784

### OCCC=NCc1cccs1

OCCC=[NH+]Cc1cccs1: N, 966

### OCc1ccc(CCl)cc1

[OH2+]Cc1ccc(CCl)cc1: O, 794

### CSc1cc2cccc(C(F)(F)F)c2[nH]1

C[SH+]c1cc2cccc(C(F)(F)F)c2[nH]1: S, 811

### O=[N+]([O-])c1nnon1

O=[N+]([O-])c1non[nH+]1: N, 670
O=[N+]([O-])c1nno[nH+]1: N, 650
O=[N+]([O-])c1n[nH+]on1: N, 628